**Isomers, calculated (isolated molecules, 298.15 K)**

**C8H13N5O2 (±1 kJ/mol)**

isomer: enthalpy above the lowest of these (kJ/mol)
O=C(O)[C@H]1CNCC[C@H]1Cc1nnn[nH]1: 11.9
O=C(O)[C@H]1CNCC[C@@H]1Cc1nnn[nH]1: 0.0

**C15H17NS (±3 kJ/mol)**

C=C[C@H](C[C@@H](C=C)c1ccc(C#N)cc1)SC: 150.8
Cc1ccc(/C=C/N(C)Cc2cccs2)cc1: 102.1
CSCNc1cccc(Cc2ccccc2)c1: 27.1
c1csc([C@@H]2CC[C@@H](c3ccncc3)CC2)c1: 17.1
Nc1ccc(CSCCc2ccccc2)cc1: 0.0

**C14H23F2N3OSSi (±1.3 kJ/mol)**

C=C(Cc1nnno1)[C@H]1C[C@@H]([Si](C)(C)C)C[C@](S)(C(F)F)C1: 7.5
C=C(Cc1nnno1)[C@H]1C[C@@H]([Si](C)(C)C)C[C@@](S)(C(F)F)C1: 0.0

**C6H10O2 (±0.8 kJ/mol)**

CC#C[C@H](O)[C@@H](C)O: 0.7
CC#C[C@H](O)[C@H](C)O: 0.0

**C11H21NO2S (±1 kJ/mol)**

C[C@H]1CC[C@@H]2CCS[C@@]2(N(C)CO)CO1: 18.9
C[C@H]1CC[C@H]2CCS[C@]2(N(C)CO)CO1: 9.8
C[C@H]1CC[C@H]2CCS[C@@]2(N(C)CO)CO1: 9.1
C[C@H]1CC[C@@H]2CCS[C@]2(N(C)CO)CO1: 0.0

**C9H7N7O3 (±3 kJ/mol)**

CCOCOC(=O)c1nnnc2c(C#N)nnnc12: 441.5
O=C(N/C=N\O)c1nc(/C=N/O)c2ccnnc2n1: 316.9
O=C(Nc1nn[nH]n1)Oc1ccc2[nH]cnc2c1O: 0.0

**C10H17N2O5P (±1.2 kJ/mol)**

CC(=O)N[C@]1(C(=O)NP(C)C)COC[C@@H]1C(=O)O: 11.1
CC(=O)N[C@]1(C(=O)NP(C)C)COC[C@H]1C(=O)O: 0.0

**C8H14S (±0.8 kJ/mol)**

S[C@H]1CCC[C@@H]2CC[C@H]21: 25.1
S[C@H]1CCC[C@H]2CC[C@@H]21: 19.7
S[C@H]1CCC[C@@H]2CC[C@@H]21: 1.1
S[C@H]1CCC[C@H]2CC[C@H]21: 0.0